Tautomers, computed (gas phase, 298.15 K, machine-learned potential, ±0.018 eV):

| tautomer A | tautomer B | ΔH (A to B) (eV) | ΔG (A to B) (eV) | B at equilibrium (%) |
| --- | --- | --- | --- | --- |
| CC(O)=Cc1cncs1 | CC(=O)Cc1cncs1 | -0.243 | -0.278 | >99 |
| C=C(O)Cc1cncs1 | CC(=O)Cc1cncs1 | -0.476 | -0.507 | >99 |